## Calculated bond lengths and angles of O=C(N[C@@H]1CN[C@@H]2CCCN[C@H]21)[C@@H]1CCC[C@H]2CCCC[C@H]2C1 (isolated molecules, atoms numbered as in the SMILES, hydrogens last)

bond     length (Å)
O1=C2    1.225
C2-N3    1.356
N3-C4    1.454
C4-C5    1.546
C5-N6    1.471
N6-C7    1.459
C7-C8    1.512
C8-C9    1.535
C9-C10   1.528
C10-N11  1.463
N11-C12  1.445
C2-C13   1.520
C13-C14  1.531
C14-C15  1.529
C15-C16  1.530
C16-C17  1.530
C17-C18  1.530
C18-C19  1.527
C19-C20  1.526
C20-C21  1.526
C21-C22  1.533
C22-C23  1.536
C12-C4   1.533
C23-C13  1.539
C12-C7   1.517
C22-C17  1.540

angle      value (degrees)
O1-C2-N3   121.6
O1-C2-C13  122.8
N3-C2-C13  115.5
C2-N3-C4   121.0
N3-C4-C5   110.9
N3-C4-C12  113.4
C5-C4-C12  103.4
C4-C5-N6   104.6
C5-N6-C7   103.1
N6-C7-C8   118.3
N6-C7-C12  100.6
C8-C7-C12  109.6
C7-C8-C9   107.3
C8-C9-C10  112.4